Bonds broken and formed (calculated, gas phase, 298.15 K, bond dissociation enthalpies in kcal/mol, ±0.5 kcal/mol)

O=C(Cl)C(=O)c1ccc(C(F)(F)F)cc1 + F (hydrogen fluoride) -> Fc1ccc(C(F)(F)F)cc1 + O=CC(=O)Cl
Broken: C-C in O=C(Cl)C(=O)c1ccc(C(F)(F)F)cc1 96.7, F-H in F (hydrogen fluoride) 136.3
Formed: C-F in Fc1ccc(C(F)(F)F)cc1 126.6, C-H in O=CC(=O)Cl 89.2
ΔH = 233.0 - 215.8 = 17.2 kcal/mol

C=CCC1CCCC1=O + CCl (chloromethane) -> C (methane) + C=CC(Cl)C1CCCC1=O
Broken: H-C in C=CCC1CCCC1=O 86.2, C-Cl in CCl (chloromethane) 83.6
Formed: H-C in C (methane) 104.7, C-Cl in C=CC(Cl)C1CCCC1=O 70.9
ΔH = 169.8 - 175.6 = -5.8 kcal/mol

CC(=O)n1cccn1 + Cl (hydrogen chloride) -> CCl (chloromethane) + O=Cn1cccn1
Broken: C-C in CC(=O)n1cccn1 94.3, Cl-H in Cl (hydrogen chloride) 103.0
Formed: C-Cl in CCl (chloromethane) 83.6, C-H in O=Cn1cccn1 98.9
ΔH = 197.3 - 182.5 = 14.8 kcal/mol

CNC1CCC1 + O (water) -> OC1CCC1 (hydroxycyclobutane) + CN (methylamine)
Broken: C-N in CNC1CCC1 85.2, O-H in O (water) 118.6
Formed: C-O in OC1CCC1 (hydroxycyclobutane) 97.7, N-H in CN (methylamine) 99.5
ΔH = 203.8 - 197.2 = 6.6 kcal/mol